Computed proton affinities (gas phase, 298.15 K, ±0.5 kcal/mol)

**CO[SiH2]S(C)(=O)=O**

ion formed	atom	proton affinity (kcal/mol)
CO[SiH2]S(C)(=O)=[OH+]	O	199.2

**CO[SiH2]SC**

ion formed	atom	proton affinity (kcal/mol)
CO[SiH2][SH+]C	S	195.9
C[OH+][SiH2]SC	O	191.0

**CO[SiH2][Si](C)(C)C**

ion formed	atom	proton affinity (kcal/mol)
C[OH+][SiH2][Si](C)(C)C	O	198.8

**CO[SiH2]c1ccc(F)cc1**

ion formed	atom	proton affinity (kcal/mol)
C[OH+][SiH2]c1ccc(F)cc1	O	194.6

**CO[SiH2]c1ccccc1**

ion formed	atom	proton affinity (kcal/mol)
C[OH+][SiH2]c1ccccc1	O	196.7

**CO[SiH2]c1ccco1**

ion formed	atom	proton affinity (kcal/mol)
C[OH+][SiH2]c1ccco1	O	194.2

**CO[SiH2]c1cccs1**

ion formed	atom	proton affinity (kcal/mol)
C[OH+][SiH2]c1cccs1	O	195.0

**CO[SiH2]c1ccncc1**

ion formed	atom	proton affinity (kcal/mol)
CO[SiH2]c1cc[nH+]cc1	N	226.1
C[OH+][SiH2]c1ccncc1	O	190.3